Heats of reaction, computed (gas phase, 298.15 K, ±0.016 to 0.03 eV)

reaction	type	heat of reaction (eV)
PC(Cl)CBr = PC=CBr + Cl	reverse of the addition of hydrogen chloride to the C=C bond	0.589
PC=CCl + Br = PC=CBr + Cl	reverse of the exchange of bromine for chlorine	-0.050
PCC(Cl)Br = PC=CBr + Cl	reverse of the addition of hydrogen chloride to the C=C bond	0.564
PC1CC=CCC1Br = PC=CBr + C=CC=C	reverse of the Diels-Alder reaction with 1,3-butadiene	1.801
OC(Br)CP = PC=CBr + O	reverse of the addition of water to the C=C bond	0.609
PCC(Br)Br = PC=CBr + Br	reverse of the addition of hydrogen bromide to the C=C bond	0.631
PCCBr = PC=CBr + [H][H]	reverse of the hydrogenation of the C=C bond	1.357
PC(Br)CBr = PC=CBr + Br	reverse of the addition of hydrogen bromide to the C=C bond	0.697
CC(C)(O)C(F)Cl + Cl = CC(C)(O)CF + ClCl	reverse of the chlorination of a saturated carbon	1.341
CC(O)(CF)CCl + Cl = CC(C)(O)CF + ClCl	reverse of the chlorination of a saturated carbon	1.186
C=C(C)CF + O = CC(C)(O)CF	reverse of the loss of water	-0.645
CC(C)(C)O + CF = CC(C)(O)CF + C	reverse of the exchange of groups with methane	-0.278
CC + CC(O)CF = CC(C)(O)CF + C	reverse of the exchange of groups with methane	-0.295
CC(C)=CF + O = CC(C)(O)CF	reverse of the loss of water	-0.531
COC(C)(O)c1ccncn1 = CC(=O)c1ccncn1 + CO	reverse of the addition of methanol to the carbonyl group	0.432
CC(O)(C#N)c1ccncn1 = CC(=O)c1ccncn1 + C#N	reverse of the addition of hydrogen cyanide to the carbonyl group	0.438
CC(=NO)c1ccncn1 + O = CC(=O)c1ccncn1 + NO	reverse of the oxime formation	0.530
CC(=O)c1ncncc1[N+](=O)[O-] + O = CC(=O)c1ccncn1 + O[N+](=O)[O-]	reverse of the nitration of the aromatic ring with nitric acid	0.856
O=C(CCl)c1ccncn1 + Cl = CC(=O)c1ccncn1 + ClCl	reverse of the chlorination of a saturated carbon	1.031
CC(=O)c1cc([N+](=O)[O-])ncn1 + O = CC(=O)c1ccncn1 + O[N+](=O)[O-]	reverse of the nitration of the aromatic ring with nitric acid	1.097
CN=C(C)c1ccncn1 + O = CC(=O)c1ccncn1 + CN	reverse of the imine formation with methylamine	0.108
CC(O)c1ccncn1 = CC(=O)c1ccncn1 + [H][H]	reverse of the hydrogenation of the C=O bond	0.675
C[Si](C)(C)CCC(O)O = C[Si](C)(C)CCC=O + O	reverse of the hydration of the carbonyl group	0.299
C[Si](C)(C)CCC=NO + O = C[Si](C)(C)CCC=O + NO	reverse of the oxime formation	0.542
CN=CCC[Si](C)(C)C + O = C[Si](C)(C)CCC=O + CN	reverse of the imine formation with methylamine	0.188
CCC=O + C[Si](C)(C)C = C[Si](C)(C)CCC=O + C	reverse of the exchange of groups with methane	-0.002
C[Si](C)(C)CCC(O)C#N = C[Si](C)(C)CCC=O + C#N	reverse of the addition of hydrogen cyanide to the carbonyl group	0.586
C[Si](C)(C)CC(Cl)C=O + Cl = C[Si](C)(C)CCC=O + ClCl	reverse of the chlorination of a saturated carbon	1.258
COC(O)CC[Si](C)(C)C = C[Si](C)(C)CCC=O + CO	reverse of the addition of methanol to the carbonyl group	0.507
CC=O + CC[Si](C)(C)C = C[Si](C)(C)CCC=O + C	reverse of the exchange of groups with methane	-0.147
CCCC(=O)CN(C)C + [H][H] = CCCC(O)CN(C)C	reverse of the loss of hydrogen from the alcohol	-0.730
CCCC(C)O + CN(C)C = CCCC(O)CN(C)C + C	reverse of the exchange of groups with methane	-0.270
CCCC + CN(C)CCO = CCCC(O)CN(C)C + C	reverse of the exchange of groups with methane	-0.317
CN(C)CC(O)CCCCl + Cl = CCCC(O)CN(C)C + ClCl	reverse of the chlorination of a saturated carbon	1.286
CCCC(O)(Cl)CN(C)C + Cl = CCCC(O)CN(C)C + ClCl	reverse of the chlorination of a saturated carbon	1.492
CCCC=CN(C)C + O = CCCC(O)CN(C)C	reverse of the loss of water	-0.385
CCC=CCN(C)C + O = CCCC(O)CN(C)C	reverse of the loss of water	-0.539
CC(=O)ON=CC(Cl)Cl + Cl = CC(=O)ON=CCCl + ClCl	reverse of the chlorination of a saturated carbon	1.098
CC(=O)ON=CCO + Cl = CC(=O)ON=CCCl + O	reverse of the exchange of chlorine for hydroxyl	-0.171
CC(=O)ONCCCl = CC(=O)ON=CCCl + [H][H]	reverse of the hydrogenation of the C=N bond	0.918
C=NOC(C)=O + CCCl = CC(=O)ON=CCCl + C	reverse of the exchange of groups with methane	-0.183
O=C(CCl)ON=CCCl + Cl = CC(=O)ON=CCCl + ClCl	reverse of the chlorination of a saturated carbon	0.959
CB(CCl)CCN + Cl = CB(C)CCN + ClCl	reverse of the chlorination of a saturated carbon	1.124
CCB(C)C + CN = CB(C)CCN + C	reverse of the exchange of groups with methane	-0.224
CB(C)C(Cl)CN + Cl = CB(C)CCN + ClCl	reverse of the chlorination of a saturated carbon	1.337
N#CCN(C=O)CCl + Cl = CN(C=O)CC#N + ClCl	reverse of the chlorination of a saturated carbon	1.259
CNCC#N + O=CO = CN(C=O)CC#N + O	reverse of the hydrolysis of the C(=O)-N bond	-0.270
CN(CC#N)C(=O)O + O = CN(C=O)CC#N + OO	reverse of the oxidation of the C(=O)-H group with hydrogen peroxide	3.555
CN(C=O)C(Cl)C#N + Cl = CN(C=O)CC#N + ClCl	reverse of the chlorination of a saturated carbon	1.101
CC#N + CN(C)C=O = CN(C=O)CC#N + C	reverse of the exchange of groups with methane	0.049
CN(C=O)CC(N)=O = CN(C=O)CC#N + O	reverse of the addition of water to the C≡N bond	0.977
C#N + CCN(C)C=O = CN(C=O)CC#N + C	reverse of the exchange of groups with methane	-0.239